Deprotonation enthalpies of CC(=O)CC1C=CCC1, computed (isolated molecules, 298.15 K, from a machine-learned potential, ±0.5 kcal/mol)

| ion formed | atom | deprotonation enthalpy (kcal/mol) |
| --- | --- | --- |
| CC(=O)[CH-]C1C=CCC1 | C | 364.3 |
| [CH2-]C(=O)CC1C=CCC1 | C | 365.7 |